A distorted molecule, calculated forces (eV/Å, ±0.009) and positions (Å). Atoms in the order of the SMILES, hydrogens last

Cc1ccc(CON=O)cc1

Energy above the relaxed shape: 9.758 eV

20
forces, positions
C -6.113 2.653 6.143 -2.170 1.661 1.577
C -1.903 -3.592 -4.502 -1.290 0.791 0.973
C -8.942 10.085 8.581 -1.745 -0.221 0.000
C 5.702 -11.154 -10.978 -0.892 -0.954 -0.416
C -0.071 6.392 6.493 0.465 -0.964 -0.434
C 12.260 9.816 4.903 1.338 -1.727 -1.149
O -2.600 -0.995 0.228 1.982 -1.037 -2.285
N -13.525 -13.981 27.287 3.255 -0.365 -1.882
O 15.411 14.941 -27.034 3.678 0.048 -2.652
C 8.552 -6.309 -4.811 0.907 0.105 0.546
C 0.184 7.406 7.280 0.022 0.846 1.050
H 0.531 0.257 -1.329 -2.264 2.722 1.390
H 0.474 -1.079 -2.060 -2.052 1.858 2.757
H 2.622 0.321 -0.749 -3.331 1.331 1.650
H 0.672 -0.604 -0.907 -2.847 -0.237 -0.001
H 0.424 0.715 2.265 -1.257 -1.628 -1.358
H -3.097 0.532 -1.501 2.386 -2.024 -0.460
H -5.747 -13.234 -6.403 1.033 -2.435 -1.521
H -4.218 -0.641 -1.018 2.201 0.279 0.827
H -0.619 -1.527 -1.889 0.396 1.638 1.872